Electron affinities of radicals (calculated, gas phase, 298.15 K, from a machine-learned potential, ±0.5 kcal/mol)

radical	anion	electron affinity (kcal/mol)
[C]#Cc1nc(Br)co1	[C-]#Cc1nc(Br)co1	88.6
[O]CCO	[O-]CCO	53.6
CP(C)C1COC[N]1	CP(C)C1COC[N-]1	29.6
CCC[N]C(=O)CC	CCC[N-]C(=O)CC	60.0
C[CH]C(=O)NCCC	C[CH-]C(=O)NCCC	29.2
CP(C)C=C[O]	CP(C)C=C[O-]	49.3
C=CCC([O])C=C	C=CCC([O-])C=C	52.4
C=CCOC(=O)[CH]O	C=CCOC(=O)[CH-]O	29.6
C=CCOC(=O)C[O]	C=CCOC(=O)C[O-]	54.5
[O]Nc1ccsc1	[O-]Nc1ccsc1	21.3
O[N]c1ccsc1	O[N-]c1ccsc1	26.6